## Calculated conformers of NC(=O)CS(N)(=O)=O (isolated molecules, atoms numbered as in the SMILES, hydrogens last, from a machine-learned potential, ±0.004 eV)

| conformer | shape | energy above the lowest (eV) |
| --- | --- | --- |
| 1 | H9-N1-C2-O3 166°; N1-C2-C4-S5 113°; C2-C4-S5-N6 63°; C4-S5-N6-H13 -50°; hydrogen bond N6-H···O3 2.24 Å | 0.000 |
| 2 | H9-N1-C2-O3 4°; N1-C2-C4-S5 50°; C2-C4-S5-N6 56°; C4-S5-N6-H13 -119°; hydrogen bond N1-H···O8 2.10 Å | 0.000 |
| 3 | H9-N1-C2-O3 -8°; N1-C2-C4-S5 -48°; C2-C4-S5-N6 180°; C4-S5-N6-H13 116°; hydrogen bond N1-H···O7 2.11 Å | 0.028 |
| 4 | H9-N1-C2-O3 -169°; N1-C2-C4-S5 -128°; C2-C4-S5-N6 -69°; C4-S5-N6-H13 -161°; hydrogen bond N6-H···O3 2.25 Å | 0.078 |
| 5 | H9-N1-C2-O3 -170°; N1-C2-C4-S5 -62°; C2-C4-S5-N6 69°; C4-S5-N6-H13 -132° | 0.109 |